Geometry (computed, gas phase, Å, at the energy minimum)

17
C6H6N2O3
C 2.1163 0.0308 -2.1986
C 0.1198 0.4212 0.8635
C 0.4340 0.2290 -0.5994
O -2.2782 0.6351 0.4501
C -1.3091 -0.0505 1.1872
H 1.7269 -0.9035 -2.5913
C -1.3927 -1.5190 0.9602
H 3.1988 0.0313 -2.1995
O 1.7390 0.1732 -0.8162
H 0.8500 -0.1033 1.4755
H -2.0085 0.5464 -0.4785
O -0.4046 0.1589 -1.4698
N -1.7172 0.4414 3.7394
N -1.4101 -2.6543 0.7461
H 0.1811 1.4855 1.0928
C -1.5705 0.2162 2.6163
H 1.7249 0.8616 -2.7778
SMILES: COC(=O)CC(O)(C#N)C#N